**Vibrations of NC[C@@]1(CCO)[C@H](N)CCS[C@@H]1N, C8H19N3OS, computed (isolated molecules, harmonic)**

Frequencies (harmonic, cm-1): 83, 105, 122, 141, 177, 201, 213, 218, 244, 272, 282, 308, 319, 334, 350, 362, 389, 412, 435, 459, 492, 522, 565, 607, 680, 708, 765, 824, 840, 864, 882, 906, 941, 955, 975, 991, 1025, 1043, 1079, 1090, 1097, 1117, 1133, 1135, 1159, 1180, 1212, 1232, 1240, 1256, 1274, 1299, 1320, 1330, 1350, 1362, 1368, 1383, 1405, 1418, 1428, 1444, 1447, 1473, 1484, 1487, 1501, 1530, 1653, 1658, 1681, 3016, 3021, 3030, 3037, 3038, 3044, 3053, 3064, 3071, 3096, 3108, 3110, 3470, 3496, 3503, 3566, 3585, 3593, 3778
Zero-point energy: 180.0 kcal/mol
Entropy at 298.15 K (vibrations below 60 cm^-1 counted as 60): 480.5 J/(mol K)
Rotational constants (GHz): 0.751, 0.699, 0.566